# Isomers (calculated, gas phase, 298.15 K)

## C13H20N4O4 (±1.3 kJ/mol)

isomer,ΔH relative to the lowest isomer listed (kJ/mol)
COCC(C)(C)[C@H](C(=O)c1nnnn1C(C)=O)[C@@H](C)C=O,1
COCC(C)(C)[C@H](C(=O)c1nnnn1C(C)=O)[C@H](C)C=O,0

## C12H17NO (±3 kJ/mol)

isomer,ΔH relative to the lowest isomer listed (kJ/mol)
CN(/C=C/C1CCC1)Cc1ccco1,174
CO/C=C/N(C)CCc1ccccc1,96
CO/C=C/N(C)Cc1ccc(C)cc1,85
CCCN(C)/C=C/Oc1ccccc1,77
COCN(C)/C=C/Cc1ccccc1,69
CC(C)CO/C=C\c1ccc(N)cc1,0

## C9H9NO3S (±3 kJ/mol)

isomer,ΔH relative to the lowest isomer listed (kJ/mol)
C#Cc1cccc(S(N)(=O)=O)c1OC,158
C#Cc1ccc(C(=O)CS(C)(=O)=O)[nH]1,127
Cc1cc(S(C)(=O)=O)cc2conc12,113
CC(=O)C(=O)[C@H]1CSc2ocnc2C1,0

## C9H14OS (±0.9 kJ/mol)

isomer,ΔH relative to the lowest isomer listed (kJ/mol)
C=C[C@H](S/C=C/CO)C1CC1,4
C=C[C@H](S/C=C\CO)C1CC1,0

## C6H6N2O (±1.7 kJ/mol)

isomer,ΔH relative to the lowest isomer listed (kJ/mol)
C#CC[C@H](CC#N)N=O,411
CC#C[C@H](CC#N)N=O,405
C#CCCC(=O)C=[N+]=[N-],309
C#Cc1cc(OC)[nH]n1,267
C#Cc1nc[nH]c1OC,225
C=C[C@H](CC#N)OC#N,190
CCc1cc(C#N)on1,169
c1cc2c(nn1)CCO2,133
C=Cc1ccc(O)nn1,126
Cc1ccc(C=O)nn1,114
Nc1ccc(C=O)nc1,13
Nc1cccnc1C=O,0

## C15H19N3O2S (±1.3 kJ/mol)

isomer,ΔH relative to the lowest isomer listed (kJ/mol)
O[C@H](c1cccc2ncncc12)[C@@H]1CCN[C@H](S)OCC1,13
O[C@H](c1cccc2ncncc12)[C@H]1CCN[C@@H](S)OCC1,8
O[C@H](c1cccc2ncncc12)[C@H]1CCN[C@H](S)OCC1,4
O[C@H](c1cccc2ncncc12)[C@@H]1CCN[C@@H](S)OCC1,0

## C14H24F3P (±1.2 kJ/mol)

isomer,ΔH relative to the lowest isomer listed (kJ/mol)
CP(C)[C@]12CC[C@]1(C(F)(F)F)C[C@H](C(C)(C)C)C2,174
CP(C)[C@]12CC[C@]1(C(F)(F)F)C[C@@H](C(C)(C)C)C2,171
CP(C)[C@]12CC[C@@]1(C(F)(F)F)C[C@@H](C(C)(C)C)C2,6
CP(C)[C@]12CC[C@@]1(C(F)(F)F)C[C@H](C(C)(C)C)C2,0

## C14H18 (±1 kJ/mol)

isomer,ΔH relative to the lowest isomer listed (kJ/mol)
C=C[C@H]1CCC[C@H]1Cc1ccccc1,6
C=C[C@H]1CCC[C@@H]1Cc1ccccc1,0